Bond lengths and angles (computed, isolated molecules, atoms numbered as in the SMILES, hydrogens last)

C#CCCC(=O)O/N=C\CN:

| bond | length (Å) |
| --- | --- |
| C1#C2 | 1.205 |
| C2-C3 | 1.461 |
| C3-C4 | 1.525 |
| C4-C5 | 1.503 |
| C5=O6 | 1.197 |
| C5-O7 | 1.371 |
| O7-N8 | 1.419 |
| N8=C9 | 1.277 |
| C9-C10 | 1.507 |
| C10-N11 | 1.458 |

| angle | value (degrees) |
| --- | --- |
| C1-C2-C3 | 178.5 |
| C2-C3-C4 | 111.1 |
| C3-C4-C5 | 110.4 |
| C4-C5-O6 | 125.2 |
| C4-C5-O7 | 118.0 |
| O6-C5-O7 | 116.8 |
| C5-O7-N8 | 113.7 |
| O7-N8-C9 | 109.4 |
| N8-C9-C10 | 126.7 |
| C9-C10-N11 | 114.9 |

C#CCCC(=O)O/N=C/Oc1ccccc1:

| bond | length (Å) |
| --- | --- |
| C1#C2 | 1.205 |
| C2-C3 | 1.461 |
| C3-C4 | 1.525 |
| C4-C5 | 1.504 |
| C5=O6 | 1.197 |
| C5-O7 | 1.368 |
| O7-N8 | 1.418 |
| N8=C9 | 1.272 |
| C9-O10 | 1.338 |
| O10-C11 | 1.400 |
| C11:C12 | 1.384 |
| C12:C13 | 1.390 |
| C13:C14 | 1.391 |
| C14:C15 | 1.390 |
| C15:C16 | 1.391 |
| C16:C11 | 1.383 |

| angle | value (degrees) |
| --- | --- |
| C1-C2-C3 | 178.5 |
| C2-C3-C4 | 111.1 |
| C3-C4-C5 | 110.4 |
| C4-C5-O6 | 125.1 |
| C4-C5-O7 | 117.8 |
| O6-C5-O7 | 117.0 |
| C5-O7-N8 | 113.0 |
| O7-N8-C9 | 107.8 |
| N8-C9-O10 | 121.8 |
| C9-O10-C11 | 116.3 |
| O10-C11-C12 | 119.2 |
| O10-C11-C16 | 118.7 |
| C12-C11-C16 | 122.1 |
| C11-C12-C13 | 118.7 |

C#CCCC(=O)O/N=C\Oc1ccccc1:

| bond | length (Å) |
| --- | --- |
| C1#C2 | 1.205 |
| C2-C3 | 1.461 |
| C3-C4 | 1.526 |
| C4-C5 | 1.507 |
| C5=O6 | 1.199 |
| C5-O7 | 1.357 |
| O7-N8 | 1.428 |
| N8=C9 | 1.272 |
| C9-O10 | 1.341 |
| O10-C11 | 1.390 |
| C11:C12 | 1.386 |
| C12:C13 | 1.390 |
| C13:C14 | 1.392 |
| C14:C15 | 1.390 |
| C15:C16 | 1.391 |
| C16:C11 | 1.387 |

| angle | value (degrees) |
| --- | --- |
| C1-C2-C3 | 177.9 |
| C2-C3-C4 | 111.8 |
| C3-C4-C5 | 111.4 |
| C4-C5-O6 | 125.6 |
| C4-C5-O7 | 109.5 |
| O6-C5-O7 | 124.8 |
| C5-O7-N8 | 113.9 |
| O7-N8-C9 | 111.4 |
| N8-C9-O10 | 125.2 |
| C9-O10-C11 | 115.4 |
| O10-C11-C12 | 117.6 |
| O10-C11-C16 | 120.3 |
| C12-C11-C16 | 122.0 |
| C11-C12-C13 | 118.7 |

C#CCCC(=O)O/N=C/P(C)C:

| bond | length (Å) |
| --- | --- |
| C1#C2 | 1.205 |
| C2-C3 | 1.461 |
| C3-C4 | 1.525 |
| C4-C5 | 1.507 |
| C5=O6 | 1.195 |
| C5-O7 | 1.366 |
| O7-N8 | 1.426 |
| N8=C9 | 1.275 |
| C9-P10 | 1.817 |
| P10-C11 | 1.828 |
| P10-C12 | 1.839 |

| angle | value (degrees) |
| --- | --- |
| C1-C2-C3 | 178.6 |
| C2-C3-C4 | 111.3 |
| C3-C4-C5 | 111.3 |
| C4-C5-O6 | 126.0 |
| C4-C5-O7 | 108.6 |
| O6-C5-O7 | 125.3 |
| C5-O7-N8 | 112.5 |
| O7-N8-C9 | 108.9 |
| N8-C9-P10 | 120.0 |
| C9-P10-C11 | 100.0 |
| C9-P10-C12 | 97.9 |
| C11-P10-C12 | 101.0 |

C#CCCC(=O)O/N=C\P(C)C:

| bond | length (Å) |
| --- | --- |
| C1#C2 | 1.205 |
| C2-C3 | 1.461 |
| C3-C4 | 1.526 |
| C4-C5 | 1.504 |
| C5=O6 | 1.198 |
| C5-O7 | 1.369 |
| O7-N8 | 1.420 |
| N8=C9 | 1.278 |
| C9-P10 | 1.825 |
| P10-C11 | 1.837 |
| P10-C12 | 1.838 |

| angle | value (degrees) |
| --- | --- |
| C1-C2-C3 | 178.8 |
| C2-C3-C4 | 111.2 |
| C3-C4-C5 | 110.3 |
| C4-C5-O6 | 125.1 |
| C4-C5-O7 | 117.9 |
| O6-C5-O7 | 116.9 |
| C5-O7-N8 | 114.0 |
| O7-N8-C9 | 109.1 |
| N8-C9-P10 | 128.4 |
| C9-P10-C11 | 101.7 |
| C9-P10-C12 | 96.9 |
| C11-P10-C12 | 99.8 |

C#CCCC(=O)O/N=C/[S@@](C)=O:

| bond | length (Å) |
| --- | --- |
| C1#C2 | 1.205 |
| C2-C3 | 1.461 |
| C3-C4 | 1.525 |
| C4-C5 | 1.504 |
| C5=O6 | 1.192 |
| C5-O7 | 1.377 |
| O7-N8 | 1.411 |
| N8=C9 | 1.268 |
| C9-S10 | 1.795 |
| S10-C11 | 1.792 |
| S10=O12 | 1.478 |

| angle | value (degrees) |
| --- | --- |
| C1-C2-C3 | 178.6 |
| C2-C3-C4 | 111.2 |
| C3-C4-C5 | 111.1 |
| C4-C5-O6 | 126.8 |
| C4-C5-O7 | 108.5 |
| O6-C5-O7 | 124.7 |
| C5-O7-N8 | 112.0 |
| O7-N8-C9 | 109.5 |
| N8-C9-S10 | 120.3 |
| C9-S10-C11 | 97.1 |
| C9-S10-O12 | 105.4 |
| C11-S10-O12 | 108.2 |